Computed geometry and vibrations of CO[C@@H]1CCC[C@@H](OO)C1, C7H14O3 (gas phase, Å, at the energy minimum)

24
C7H14O3
C 0.343 0.871 2.578
O -0.577 0.275 1.694
C -0.698 0.958 0.452
C -1.874 0.328 -0.275
C -1.579 -1.117 -0.663
C -0.303 -1.220 -1.497
C 0.859 -0.597 -0.746
O 1.979 -0.709 -1.621
O 3.144 -0.261 -0.874
C 0.571 0.851 -0.391
H 0.126 1.935 2.713
H 0.240 0.364 3.534
H 1.375 0.765 2.233
H -0.909 2.016 0.655
H -2.756 0.382 0.364
H -2.077 0.918 -1.172
H -1.471 -1.714 0.243
H -2.419 -1.530 -1.223
H -0.429 -0.688 -2.444
H -0.075 -2.259 -1.731
H 1.064 -1.172 0.162
H 3.616 -1.097 -0.795
H 0.425 1.413 -1.316
H 1.426 1.288 0.120

Harmonic vibrations (cm^-1): 57, 91, 129, 145, 213, 235, 240, 259, 319, 352, 389, 452, 471, 499, 542, 686, 807, 837, 867, 884, 901, 929, 973, 986, 1049, 1074, 1088, 1119, 1130, 1161, 1171, 1186, 1224, 1249, 1271, 1291, 1316, 1341, 1358, 1371, 1377, 1390, 1393, 1408, 1419, 1478, 1481, 1490, 1498, 1506, 1513, 1523, 2985, 2999, 3030, 3036, 3038, 3050, 3051, 3061, 3090, 3094, 3102, 3118, 3134, 3787
Zero-point energy: 5.747 eV
Entropy at 298.15 K (vibrations below 60 cm^-1 counted as 60): 420.0 J/(mol K)
Rotational constants (GHz): 1.689, 1.089, 0.760